Calculated conformers (gas phase, atoms numbered as in the SMILES, hydrogens last, from a machine-learned potential, ±0.4 kJ/mol)

CN(/C=C\Cc1ccccc1)CB(O)O

conformer  shape                                                                                         relative energy (kJ/mol)
1          C1-N2-C3-C4 59°; C3-C4-C5-C6 42°; C4-C5-C6-C7 42°; C1-N2-C12-B13 -78°; N2-C12-B13-O14 162°    0.00
2          C1-N2-C3-C4 -170°; C3-C4-C5-C6 93°; C4-C5-C6-C7 47°; C1-N2-C12-B13 75°; N2-C12-B13-O14 -156°  8.46
3          C1-N2-C3-C4 58°; C3-C4-C5-C6 42°; C4-C5-C6-C7 42°; C1-N2-C12-B13 -77°; N2-C12-B13-O14 162°    9.99

CN(C)[C@@H]1CCCN1

conformer  shape              relative energy (kJ/mol)
1          C1-N2-C4-C5 -71°   0.00
2          C1-N2-C4-C5 -178°  0.46
3          C1-N2-C4-C5 166°   1.95
4          C1-N2-C4-C5 173°   2.03
5          C1-N2-C4-C5 58°    4.88

C#CC/C=N\C[S@@](C)=O

conformer  shape                                                  relative energy (kJ/mol)
1          C2-C3-C4-N5 -130°; C4-N5-C6-S7 -83°; N5-C6-S7-C8 -57°  0.00
2          C2-C3-C4-N5 -165°; C4-N5-C6-S7 -89°; N5-C6-S7-C8 -55°  0.60
3          C2-C3-C4-N5 129°; C4-N5-C6-S7 87°; N5-C6-S7-C8 179°    7.02
4          C2-C3-C4-N5 92°; C4-N5-C6-S7 87°; N5-C6-S7-C8 63°      11.62

CO[C@@H]1Cc2nccnc2[C@@H]1N(C)c1c(NN)csc1/C=N/O

conformer  shape                                                                                                                                     relative energy (kJ/mol)
1          C1-O2-C3-C4 -82°; C10-C11-N12-C13 -36°; C11-N12-C14-C15 -87°; C14-C15-N16-N17 163°; C15-N16-N17-H37 82°; hydrogen bond N16-H···N9 2.07 Å  0.00
2          C1-O2-C3-C4 -166°; C10-C11-N12-C13 76°; C11-N12-C14-C15 -108°; C14-C15-N16-N17 143°; C15-N16-N17-H37 -32°                                 0.19
3          C1-O2-C3-C4 -91°; C10-C11-N12-C13 74°; C11-N12-C14-C15 124°; C14-C15-N16-N17 -157°; C15-N16-N17-H37 31°                                   4.54
4          C1-O2-C3-C4 -78°; C10-C11-N12-C13 -53°; C11-N12-C14-C15 79°; C14-C15-N16-N17 157°; C15-N16-N17-H37 -35°; hydrogen bond N16-H···O2 2.17 Å  4.79
5          C1-O2-C3-C4 -81°; C10-C11-N12-C13 -35°; C11-N12-C14-C15 84°; C14-C15-N16-N17 158°; C15-N16-N17-H37 84°                                    5.61

CO[C@@H]1Cc2nccnc2[C@H]1N(C)c1c(NN)csc1/C=N\O

conformer  shape                                                                                                                                      relative energy (kJ/mol)
1          C1-O2-C3-C4 -72°; C10-C11-N12-C13 47°; C11-N12-C14-C15 97°; C14-C15-N16-N17 -166°; C15-N16-N17-H37 35°; hydrogen bond N16-H···N9 2.05 Å    0.00
2          C1-O2-C3-C4 -69°; C10-C11-N12-C13 73°; C11-N12-C14-C15 -87°; C14-C15-N16-N17 165°; C15-N16-N17-H37 -34°; hydrogen bond N16-H···O2 1.98 Å   4.40
3          C1-O2-C3-C4 -165°; C10-C11-N12-C13 -163°; C11-N12-C14-C15 105°; C14-C15-N16-N17 158°; C15-N16-N17-H37 -31°                                 13.39
4          C1-O2-C3-C4 57°; C10-C11-N12-C13 -170°; C11-N12-C14-C15 -96°; C14-C15-N16-N17 158°; C15-N16-N17-H37 153°; hydrogen bond N16-H···N9 2.29 Å  21.50

C1CC[C@@H]2SCSCC[C@@H]2C1

conformer  shape                                 relative energy (kJ/mol)
1          S5 on C4 axial; C9 on C10 equatorial  0.00
2          S5 on C4 axial; C9 on C10 equatorial  4.45
3          differs in other angles               19.22
4          differs in other angles               24.32
5          differs in other angles               26.92